# Computed electron affinities of radicals (gas phase, 298.15 K, ±0.6 kcal/mol)

radical	anion	electron affinity (kcal/mol)
[CH2]C(=O)NCC#CCc1ccccc1	[CH2-]C(=O)NCC#CCc1ccccc1	42.0
CC(=O)[N]CC#CCc1ccccc1	CC(=O)[N-]CC#CCc1ccccc1	69.1
[O]N=C(Cl)CCCl	[O-]N=C(Cl)CCCl	53.9
CC(=O)OOC(=O)[CH]c1ccc(C#N)cc1	CC(=O)OOC(=O)[CH-]c1ccc(C#N)cc1	69.8
N[C](S)C(=O)OCS	N[C-](S)C(=O)OCS	36.1
NC([S])C(=O)OCS	NC([S-])C(=O)OCS	63.2
NC(S)C(=O)OC[S]	NC(S)C(=O)OC[S-]	63.6
CCCOC(=O)[C](N)C(=O)OC	CCCOC(=O)[C-](N)C(=O)OC	38.0
CCCOC(=O)C([NH])C(=O)OC	CCCOC(=O)C([NH-])C(=O)OC	36.9
[NH]c1ccc(CC(=O)OP(=O)(O)O)cc1	[NH-]c1ccc(CC(=O)OP(=O)(O)O)cc1	56.0
Nc1ccc([CH]C(=O)OP(=O)(O)O)cc1	Nc1ccc([CH-]C(=O)OP(=O)(O)O)cc1	64.5
Nc1ccc(CC(=O)OP([O])(=O)O)cc1	Nc1ccc(CC(=O)OP(=O)([O-])O)cc1	109.1